Computed effects of one substituent (isolated molecules, 298.15 K, ±0.6 kcal/mol)

Bond dissociation enthalpy:

| substituent | molecule | product | bond dissociation enthalpy (kcal/mol) |
| --- | --- | --- | --- |
| formyl | CS(=O)(=O)COC(=O)C(O)C=O | CS(=O)(=O)COC(=O)[C](O)C=O + [H] | 77.5 |
| carbamoyl | CS(=O)(=O)COC(=O)C(O)C(N)=O | CS(=O)(=O)COC(=O)[C](O)C(N)=O + [H] | 79.4 |
| cyclopropyl | CS(=O)(=O)COC(=O)C(O)C1CC1 | CS(=O)(=O)COC(=O)[C](O)C1CC1 + [H] | 80.1 |
| acetyl | CC(=O)C(O)C(=O)OCS(C)(=O)=O | CC(=O)[C](O)C(=O)OCS(C)(=O)=O + [H] | 80.6 |
| ethyl | CCC(O)C(=O)OCS(C)(=O)=O | CC[C](O)C(=O)OCS(C)(=O)=O + [H] | 82.0 |
| mercapto | CS(=O)(=O)COC(=O)C(O)S | CS(=O)(=O)COC(=O)[C](O)S + [H] | 82.3 |
| benzyl | CS(=O)(=O)COC(=O)C(O)Cc1ccccc1 | CS(=O)(=O)COC(=O)[C](O)Cc1ccccc1 + [H] | 83.7 |
| tert-butyl | CC(C)(C)C(O)C(=O)OCS(C)(=O)=O | CC(C)(C)[C](O)C(=O)OCS(C)(=O)=O + [H] | 84.5 |
| chloro | CS(=O)(=O)COC(=O)C(O)Cl | CS(=O)(=O)COC(=O)[C](O)Cl + [H] | 87.1 |
| aminomethyl | CS(=O)(=O)COC(=O)C(O)CN | CS(=O)(=O)COC(=O)[C](O)CN + [H] | 87.2 |
| bromo | CS(=O)(=O)COC(=O)C(O)Br | CS(=O)(=O)COC(=O)[C](O)Br + [H] | 87.3 |
| nitro | CS(=O)(=O)COC(=O)C(O)[N+](=O)[O-] | CS(=O)(=O)COC(=O)[C](O)[N+](=O)[O-] + [H] | 90.0 |

Deprotonation enthalpy:

| substituent | molecule | product | deprotonation enthalpy (kcal/mol) |
| --- | --- | --- | --- |
| nitro | O=C(CCO)C[N+](=O)[O-] | O=C([CH-][N+](=O)[O-])CCO | 324.7 |
| methylsulfonyl | CS(=O)(=O)CC(=O)CCO | CS(=O)(=O)[CH-]C(=O)CCO | 332.6 |
| carboxymethyl | O=C(O)CCC(=O)CCO | O=C(O)C[CH-]C(=O)CCO | 336.8 |
| dihydroxyboryl | O=C(CCO)CB(O)O | O=C([CH-]B(O)O)CCO | 338.7 |
| methylsulfinyl | CS(=O)CC(=O)CCO | CS(=O)[CH-]C(=O)CCO | 339.5 |
| bromo | O=C(CBr)CCO | O=C([CH-]Br)CCO | 347.1 |
| dimethylphosphino | CP(C)CC(=O)CCO | CP(C)[CH-]C(=O)CCO | 348.6 |
| phenoxy | O=C(CCO)COc1ccccc1 | O=C([CH-]Oc1ccccc1)CCO | 349.8 |
| benzyl | O=C(CCO)CCc1ccccc1 | O=C([CH-]Cc1ccccc1)CCO | 350.3 |
| fluoro | O=C(CF)CCO | O=C([CH-]F)CCO | 353.3 |
| amino | NCC(=O)CCO | N[CH-]C(=O)CCO | 353.6 |
| methoxy | COCC(=O)CCO | CO[CH-]C(=O)CCO | 354.0 |

Hydrolysis of the C(=O)-N bond with O:

| substituent | molecule | product | reaction enthalpy (kcal/mol) |
| --- | --- | --- | --- |
| bromo | COCOC(=O)NCBr | COCOC(=O)O + NCBr | 3.9 |
| chloro | COCOC(=O)NCCl | COCOC(=O)O + NCCl | 5.1 |
| cyano | COCOC(=O)NCC#N | COCOC(=O)O + N#CCN | 5.8 |
| nitro | COCOC(=O)NC[N+](=O)[O-] | COCOC(=O)O + NC[N+](=O)[O-] | 6.8 |
| acetoxy | COCOC(=O)NCOC(C)=O | CC(=O)OCN + COCOC(=O)O | 7.9 |
| acetyl | COCOC(=O)NCC(C)=O | CC(=O)CN + COCOC(=O)O | 8.0 |
| mercapto | COCOC(=O)NCS | COCOC(=O)O + NCS | 8.3 |
| benzyl | COCOC(=O)NCCc1ccccc1 | COCOC(=O)O + NCCc1ccccc1 | 8.5 |
| aminomethyl | COCOC(=O)NCCN | COCOC(=O)O + NCCN | 8.9 |
| vinyl | C=CCNC(=O)OCOC | C=CCN + COCOC(=O)O | 9.0 |
| phenyl | COCOC(=O)NCc1ccccc1 | COCOC(=O)O + NCc1ccccc1 | 9.6 |
| isopropyl | COCOC(=O)NCC(C)C | CC(C)CN + COCOC(=O)O | 9.8 |